Deprotonation enthalpies, computed (gas phase, 298.15 K, machine-learned potential, ±0.02 eV)

CC(=O)OCC(O)CCc1ccccc1

ion formed                   atom  deprotonation enthalpy (eV)
[CH2-]C(=O)OCC(O)CCc1ccccc1  C     15.551
CC(=O)OCC([O-])CCc1ccccc1    O     15.755

CC(=O)OCC(O)CN

ion formed           atom  deprotonation enthalpy (eV)
[CH2-]C(=O)OCC(O)CN  C     15.710
CC(=O)OCC([O-])CN    O     15.802
CC(=O)OCC(O)C[NH-]   N     16.400

CC(C)(C)CC(O)CC(C)(C)C

ion formed                 atom  deprotonation enthalpy (eV)
CC(C)(C)CC([O-])CC(C)(C)C  O     15.853

CC(C)(C)CC(O)CC(F)(F)F

ion formed                 atom  deprotonation enthalpy (eV)
CC(C)(C)CC([O-])CC(F)(F)F  O     15.697